**Electron affinities of radicals (computed, isolated molecules, 298.15 K, ±0.5 kcal/mol)**

| radical | anion | electron affinity (kcal/mol) |
| --- | --- | --- |
| [O]CC=CC1CCC1 | [O-]CC=CC1CCC1 | 46.3 |
| [CH2]C(=O)C=CCC=C | C=CCC=CC([CH2-])=O | 47.2 |
| [O]CN=CC[N+](=O)[O-] | O=[N+]([O-])CC=NC[O-] | 63.5 |
| [C]#CC=O | [C-]#CC=O | 87.7 |